Vibrations, calculated (gas phase, harmonic)

CN[C@]1(P(C)C)CCCC[C@@H]1C[C@@H](O)c1ccn(C(F)F)n1, C15H26F2N3OP

Vibrational wavenumbers, cm⁻¹: 19, 26, 39, 57, 83, 95, 113, 120, 125, 152, 172, 188, 212, 221, 230, 237, 246, 253, 263, 273, 289, 306, 325, 344, 355, 365, 384, 398, 433, 449, 458, 509, 520, 553, 615, 629, 644, 656, 678, 691, 714, 737, 778, 786, 818, 837, 838, 841, 853, 870, 875, 887, 892, 906, 923, 944, 964, 967, 991, 1003, 1011, 1025, 1059, 1064, 1086, 1103, 1105, 1105, 1118, 1136, 1144, 1170, 1179, 1180, 1208, 1228, 1240, 1268, 1274, 1291, 1297, 1306, 1320, 1331, 1351, 1355, 1368, 1373, 1384, 1386, 1390, 1392, 1403, 1406, 1438, 1449, 1455, 1466, 1466, 1469, 1473, 1480, 1486, 1491, 1495, 1501, 1503, 1511, 1515, 1528, 1540, 1574, 3004, 3009, 3011, 3017, 3027, 3027, 3030, 3034, 3037, 3044, 3071, 3077, 3078, 3086, 3086, 3092, 3109, 3114, 3122, 3136, 3138, 3167, 3268, 3286, 3412, 3513
Zero-point energy: 257.4 kcal/mol
Entropy at 298.15 K (vibrations below 60 cm^-1 counted as 60): 648.9 J/(mol K)
Rotational constants (GHz): 0.512, 0.149, 0.138

O=[N+]([O-])[C@H](Nc1cnnc2cc[nH]c12)c1cccc2cncnc12, C15H11N7O2

Vibrational wavenumbers, cm⁻¹: 20, 23, 42, 64, 73, 90, 136, 152, 167, 175, 200, 219, 269, 279, 296, 348, 415, 421, 460, 468, 481, 494, 512, 523, 538, 571, 592, 597, 614, 635, 637, 656, 674, 710, 743, 753, 763, 788, 800, 816, 839, 848, 859, 890, 893, 904, 913, 926, 936, 956, 999, 1011, 1057, 1072, 1078, 1105, 1117, 1120, 1130, 1183, 1210, 1223, 1243, 1255, 1263, 1285, 1295, 1313, 1334, 1363, 1370, 1389, 1411, 1415, 1421, 1439, 1446, 1468, 1500, 1519, 1532, 1566, 1591, 1617, 1623, 1632, 1664, 1681, 3129, 3155, 3179, 3185, 3190, 3194, 3212, 3260, 3280, 3522, 3650
Zero-point energy: 161.7 kcal/mol
Entropy at 298.15 K (vibrations below 60 cm^-1 counted as 60): 575.9 J/(mol K)
Rotational constants (GHz): 0.505, 0.152, 0.137